## Proton affinities (calculated, isolated molecules, 298.15 K, from a machine-learned potential, ±1.9 kJ/mol)

### Cc1c[nH]c(S(C)(=O)=O)n1

ion formed: atom | proton affinity (kJ/mol)
Cc1c[nH]c(S(C)(=O)=O)[nH+]1: N | 918.6
Cc1c[nH]c(S(C)(=O)=[OH+])n1: O | 820.6

### Cc1c[nH]cn1

Cc1c[nH]c[nH+]1: N | 959.8

### Cc1nc(C(C)(C)C)c[nH]1

Cc1[nH]cc(C(C)(C)C)[nH+]1: N | 986.3

### Cc1nc(C=O)c[nH]1

Cc1[nH]cc(C=O)[nH+]1: N | 939.5
Cc1nc(C=[OH+])c[nH]1: O | 890.0

### Cc1nc(Cc2ccccc2)c[nH]1

Cc1[nH]cc(Cc2ccccc2)[nH+]1: N | 989.8

### Cc1nc(Cl)c[nH]1

Cc1[nH]cc(Cl)[nH+]1: N | 937.5

### Cc1nc(F)c[nH]1

Cc1[nH]cc(F)[nH+]1: N | 922.7

### Cc1nc(N(C)C)c[nH]1

Cc1[nH]cc(N(C)C)[nH+]1: N | 983.1
Cc1nc([NH+](C)C)c[nH]1: N | 961.4

### Cc1nc(O)c[nH]1

Cc1[nH]cc(O)[nH+]1: N | 949.9
Cc1nc([OH2+])c[nH]1: O | 758.3

### Cc1nc([N+](=O)[O-])c[nH]1

Cc1[nH]cc([N+](=O)[O-])[nH+]1: N | 898.8

### Cc1ncc[nH]1

Cc1[nH]cc[nH+]1: N | 965.9